Electron affinities of radicals (computed, gas phase, 298.15 K, from a machine-learned potential, ±0.5 kcal/mol)

| radical | anion | electron affinity (kcal/mol) |
| --- | --- | --- |
| CSCC[CH]C(=O)O | CSCC[CH-]C(=O)O | 44.0 |
| CSCCCC([O])=O | CSCCCC(=O)[O-] | 82.2 |
| [CH2]S(=O)CCN | [CH2-]S(=O)CCN | 43.2 |
| CS(=O)[CH]CN | CS(=O)[CH-]CN | 39.8 |
| CS(=O)CC[NH] | CS(=O)CC[NH-] | 30.7 |
| NCN1CC([S])CC1=O | NCN1CC([S-])CC1=O | 60.9 |
| NCN1CC(S)[CH]C1=O | NCN1CC(S)[CH-]C1=O | 48.1 |
| N#Cc1coc([S])n1 | N#Cc1coc([S-])n1 | 78.2 |
| [C]#CC(O)=CC(C)=O | [C-]#CC(O)=CC(C)=O | 88.9 |
| C#CC([O])=CC(C)=O | C#CC([O-])=CC(C)=O | 71.9 |